Computed reaction energies (isolated molecules, 298.15 K, machine-learned potential, ±0.7 kcal/mol)

| reaction | type | reaction enthalpy (kcal/mol) | Gibbs energy of reaction (kcal/mol) |
| --- | --- | --- | --- |
| c1cnc2sncc2c1 + O[N+](=O)[O-] = O=[N+]([O-])c1cnc2sncc2c1 + O | nitration of the aromatic ring with nitric acid | -27.4 | -26.1 |
| c1cnc2sncc2c1 + ClCl = Clc1ccnc2sncc12 + Cl | chlorination of the aromatic ring | -29.0 | -28.5 |
| c1cnc2sncc2c1 + O[N+](=O)[O-] = O=[N+]([O-])c1ccc2cnsc2n1 + O | nitration of the aromatic ring with nitric acid | -27.0 | -25.7 |
| c1cnc2sncc2c1 + ClCl = Clc1ccc2cnsc2n1 + Cl | chlorination of the aromatic ring | -30.3 | -29.8 |
| c1cnc2snnc2n1 + ClCl = Clc1cnc2snnc2n1 + Cl | chlorination of the aromatic ring | -28.8 | -28.4 |
| c1cnc2snnc2n1 + ClCl = Clc1cnc2nnsc2n1 + Cl | chlorination of the aromatic ring | -29.1 | -28.6 |
| c1cnc2snnc2n1 + O[N+](=O)[O-] = O=[N+]([O-])c1cnc2nnsc2n1 + O | nitration of the aromatic ring with nitric acid | -23.7 | -22.4 |
| c1cnc2snnc2n1 + O[N+](=O)[O-] = O=[N+]([O-])c1cnc2snnc2n1 + O | nitration of the aromatic ring with nitric acid | -24.0 | -22.7 |